A relaxed molecule: calculated positions (bohr); atoms in the order of the SMILES, hydrogens last

atom	x (bohr)	y (bohr)	z (bohr)
C1	1.101	-3.981	-2.420
C2	0.293	-1.677	-3.030
C3	-2.073	-0.515	-1.994
C4	-1.614	1.870	-0.428
C5	-0.196	1.386	2.026
O6	-1.256	-0.575	3.343
C7	-0.055	3.733	3.549
N8	-0.004	5.563	4.740
N9	2.629	0.739	1.499
O10	3.721	2.007	-0.060
O11	3.524	-0.948	2.784
H12	2.826	-4.744	-3.204
H13	0.056	-5.157	-1.115
H14	1.395	-0.532	-4.322
H15	-3.310	0.028	-3.553
H16	-3.087	-1.896	-0.857
H17	-0.574	3.293	-1.487
H18	-3.418	2.698	0.121
H19	0.043	-1.291	4.411

Bonds of each atom but hydrogen, with their lengths:
C1: C2 2.517, H12 2.043, H13 2.044
C2: C1 2.517, C3 2.832, H14 2.048
C3: C2 2.832, C4 2.890, H15 2.063, H16 2.056
C4: C3 2.890, C5 2.875, H17 2.056, H18 2.059
C5: C4 2.875, O6 2.589, C7 2.801, N9 2.946
O6: C5 2.589, H19 1.828
C7: C5 2.801, N8 2.184
N8: C7 2.184
N9: C5 2.946, O10 2.287, O11 2.302
O10: N9 2.287
O11: N9 2.302

Double bonds: C1=C2, N9=O10
Triple bond: C7#N8

SMILES: C=CCC[C@](O)(C#N)[N+](=O)[O-]